Calculated geometry (gas phase, Å, at the energy minimum)

18
C7H5N5O
H -1.68 1.36 1.09
N -1.80 -1.86 -1.06
C 0.45 1.56 0.47
N 0.48 3.69 1.09
C 1.08 0.32 -0.02
N -0.72 3.24 1.33
N 1.19 2.69 0.58
H 2.16 2.80 0.34
H -1.76 -3.91 -1.11
C 0.78 -2.13 -0.21
H -1.56 0.18 -0.94
C -0.78 1.93 0.96
C 0.24 -0.85 -0.33
C -1.18 -3.03 -0.89
H 1.80 -2.26 0.11
O 2.29 0.28 -0.15
N 0.08 -3.23 -0.49
C -1.08 -0.77 -0.77
SMILES: O=C(c1cncnc1)c1cnn[nH]1

28
C11H11F2N3O
H 0.13 -2.32 -0.46
N 0.55 -0.37 4.17
H -1.21 -0.80 -3.06
C 1.14 0.82 0.67
H -2.74 1.09 -1.83
F 1.08 -2.48 -2.20
C 1.07 0.27 3.13
C 1.15 0.70 -1.89
H -0.96 -1.69 4.68
C -0.50 -1.14 3.87
C 0.23 -0.42 -1.48
C 0.52 0.12 1.85
N -1.06 -1.32 2.67
C -0.95 1.55 -0.65
H 1.93 0.91 3.29
C 0.38 0.81 -0.61
H -1.35 1.59 -2.78
H -1.79 -1.09 -1.42
H -0.81 2.64 -0.68
F 1.98 -1.59 -0.42
C -1.65 1.02 -1.91
C 0.81 -1.74 -1.09
H 0.86 1.32 -2.73
H -1.53 1.30 0.24
O 2.20 1.37 0.82
H 2.21 0.53 -1.78
C -1.17 -0.43 -2.04
N -0.52 -0.67 1.64
SMILES: O=C(c1cncnn1)[C@]12CCC[C@@]1(C(F)F)C2

19
C6H5N3O4S
C -0.98 -0.64 3.44
N -1.73 -0.96 2.42
C 0.82 -0.71 -1.55
O 2.15 1.41 -2.45
H -1.64 -0.68 0.32
O -1.32 -1.16 -1.95
N 1.16 1.72 -1.81
H -1.24 -0.90 4.46
C 0.03 0.18 1.43
H -1.78 -1.90 -2.35
C -1.16 -0.50 1.27
C 0.45 0.65 -1.04
C 0.90 0.80 0.43
H 1.87 -0.99 -1.57
O 1.92 1.37 0.71
H -0.61 0.85 -1.15
O 0.69 2.84 -1.71
N 0.01 -1.59 -1.99
S 0.45 0.23 3.09
SMILES: O=C(c1cncs1)[C@H](/C=N\O)[N+](=O)[O-]

33
C13H17NOS
H 0.25 -1.61 -2.69
H 2.76 1.76 0.18
H -2.37 1.87 -1.10
H -0.89 0.26 -1.92
H 2.45 -0.45 1.51
H 0.17 -1.42 1.24
C 0.31 -0.34 1.26
H 2.72 1.76 2.61
C 0.34 0.21 -0.16
C -1.05 0.17 -0.84
C 0.65 1.72 -0.18
C -1.29 -2.32 -1.32
H 0.85 1.99 -1.22
H 1.56 -0.41 3.02
C 1.85 2.11 0.67
H 1.09 -0.34 -0.74
C -0.33 -2.43 -2.30
C -1.77 -1.13 -0.59
H -0.77 3.37 -0.19
H -2.47 1.12 0.47
H -0.54 0.07 1.80
C 1.80 1.52 2.07
C -0.69 2.36 0.22
N -0.12 -3.69 -2.78
O -2.67 -1.24 0.22
C -0.92 -4.53 -2.18
C 1.60 0.01 2.01
H -0.75 2.45 1.30
S -1.97 -3.86 -1.01
C -1.78 1.42 -0.31
H 0.98 1.97 2.64
H 1.93 3.20 0.71
H -0.93 -5.58 -2.40
SMILES: O=C(c1cncs1)[C@H]1CC[C@H]2CCCC[C@H]21

33
C13H17NOS
C -2.16 -0.13 -0.49
C -1.12 0.54 0.37
H -3.23 0.39 -5.23
C -1.60 1.26 -2.60
C -2.82 0.49 -4.23
H -0.86 1.93 -2.18
C -0.35 0.01 2.66
H 1.75 -1.79 2.08
C -2.26 0.28 -1.90
C 0.83 0.10 1.71
H 3.42 0.43 0.81
H 1.14 1.15 1.63
H 2.15 -1.99 -0.53
C -1.52 0.63 1.86
C 3.05 -0.60 0.83
H -1.67 1.67 2.14
S -3.33 -0.54 -2.97
H 0.71 -0.40 -1.73
H -0.56 -1.04 2.88
H -0.90 1.54 -0.02
H 2.52 -0.45 2.93
O -2.86 -1.03 -0.07
C 1.16 -0.11 -0.78
H 3.92 -1.24 1.00
H -2.46 0.10 2.04
C 0.19 -0.28 0.37
H 1.43 0.95 -0.87
H -0.18 0.52 3.61
N -1.92 1.38 -3.92
C 2.06 -0.74 1.99
C 2.42 -0.93 -0.52
H -0.09 -1.34 0.44
H 3.14 -0.78 -1.32
SMILES: O=C(c1cncs1)[C@H]1CC[C@H]2CCCC[C@@H]21

33
C13H17NOS
C 2.16 -0.95 1.09
H 2.28 0.14 1.05
C -0.11 0.91 2.14
C 0.73 -1.28 1.53
C -2.06 1.60 -1.09
C -0.44 0.64 0.65
H 1.06 -0.36 3.50
H 1.62 0.05 -1.43
H -0.11 1.69 -2.06
H -3.65 2.82 -3.91
H -0.59 -0.92 3.20
H 2.41 -2.63 -0.22
H 2.86 -1.31 1.85
H 0.28 1.15 0.01
C 0.29 -0.45 2.73
C -1.84 1.07 0.27
N -1.72 2.34 -3.27
C 1.50 -1.03 -1.32
O -2.78 0.95 1.03
C 2.48 -1.54 -0.27
C -0.30 -0.90 0.47
H 3.50 -1.30 -0.56
C -3.01 2.45 -3.13
H 0.71 1.62 2.21
H -0.97 1.33 2.65
S -3.65 1.99 -1.61
H 0.67 -2.36 1.74
H -0.06 -2.45 -0.97
C -1.18 1.85 -2.11
C 0.06 -1.37 -0.94
H -1.26 -1.34 0.76
H 1.73 -1.46 -2.30
H -0.64 -0.96 -1.67
SMILES: O=C(c1cncs1)[C@H]1CC[C@@H]2CCCC[C@@H]21